Conformers, calculated (isolated molecules, atoms numbered as in the SMILES, hydrogens last, from a machine-learned potential, ±0.4 kJ/mol):

C#Cc1cccc(NC(=O)CC(C)C)c1:

conformer: shape | ΔE (kJ/mol)
1: C6-C7-N8-C9 0°; C7-N8-C9-O10 0°; N8-C9-C11-C12 126°; C9-C11-C12-C13 173° | 0.0
2: C6-C7-N8-C9 -179°; C7-N8-C9-O10 -1°; N8-C9-C11-C12 128°; C9-C11-C12-C13 -63° | 1.4
3: C6-C7-N8-C9 -3°; C7-N8-C9-O10 2°; N8-C9-C11-C12 77°; C9-C11-C12-C13 -179° | 3.1

C#Cc1cccc(NC(=O)CC(F)(F)F)c1:

1: C6-C7-N8-C9 2°; C7-N8-C9-O10 2°; N8-C9-C11-C12 56°; C9-C11-C12-F13 172° | 0.0
2: C6-C7-N8-C9 -177°; C7-N8-C9-O10 -2°; N8-C9-C11-C12 -53°; C9-C11-C12-F13 69° | 1.0
3: C6-C7-N8-C9 -1°; C7-N8-C9-O10 0°; N8-C9-C11-C12 -179°; C9-C11-C12-F13 -61° | 8.7
4: C6-C7-N8-C9 -180°; C7-N8-C9-O10 0°; N8-C9-C11-C12 179°; C9-C11-C12-F13 62° | 10.3
5: C6-C7-N8-C9 -124°; C7-N8-C9-O10 178°; N8-C9-C11-C12 -115°; C9-C11-C12-F13 174° | 16.0

C#Cc1cccc(NC(=O)CC(N)=O)c1:

1: C6-C7-N8-C9 -2°; C7-N8-C9-O10 1°; N8-C9-C11-C12 36°; C9-C11-C12-N13 131°; C11-C12-N13-H23 179°; hydrogen bond N8-H···O14 1.91 Å | 0.0
2: C6-C7-N8-C9 178°; C7-N8-C9-O10 0°; N8-C9-C11-C12 37°; C9-C11-C12-N13 130°; C11-C12-N13-H23 -2°; hydrogen bond N8-H···O14 1.92 Å | 0.7
3: C6-C7-N8-C9 5°; C7-N8-C9-O10 -1°; N8-C9-C11-C12 123°; C9-C11-C12-N13 47°; C11-C12-N13-H23 -15°; hydrogen bond N13-H···O10 2.05 Å | 4.6
4: C6-C7-N8-C9 -10°; C7-N8-C9-O10 0°; N8-C9-C11-C12 120°; C9-C11-C12-N13 45°; C11-C12-N13-H23 -176°; hydrogen bond N13-H···O10 2.06 Å | 4.6